Binding of pairs of molecules, calculated (gas phase, best geometry found, against the relaxed molecules far apart, from a machine-learned potential, ±0.4 kJ/mol)

| pair | energy gained on contact (kJ/mol) | closest contact |
| --- | --- | --- |
| C[C@@H]1CN1 with c1ccoc1 (furan) | 14 | N···H 2.64 Å |
| CCCC(Cl)Cl with Cl (hydrogen chloride) | 15 | Cl···H 2.48 Å |
| [C-]#[N+]CSC with CF (fluoromethane) | 18 | H···F 2.40 Å |
| N#CCC1CC1 with Fc1ccccc1 (fluorobenzene) | 21 | H···C 2.80 Å |